# Calculated effects of one substituent (isolated molecules, 298.15 K, machine-learned potential, ±0.02 eV)

## Bond dissociation enthalpy

substituent: molecule; product; bond dissociation enthalpy (eV)
H: COC(=O)CC=S; COC(=O)[CH]C=S + [H]; 3.425
cyclobutyl: COC(=O)CC(=S)C1CCC1; COC(=O)[CH]C(=S)C1CCC1 + [H]; 3.566
methoxycarbonyl: COC(=O)CC(=S)C(=O)OC; COC(=O)[CH]C(=S)C(=O)OC + [H]; 3.572
mercapto: COC(=O)CC(=S)S; COC(=O)[CH]C(=S)S + [H]; 3.599
ethynyl: C#CC(=S)CC(=O)OC; C#CC(=S)[CH]C(=O)OC + [H]; 3.619
formyl: COC(=O)CC(=S)C=O; COC(=O)[CH]C(=S)C=O + [H]; 3.709

vinyl: C=CC(N)C(=O)NCCC(C)=O; C=C[CH]N + CC(=O)CCN[C]=O; 2.892
2-furyl: CC(=O)CCNC(=O)C(N)c1ccco1; CC(=O)CCN[C]=O + N[CH]c1ccco1; 2.969
propynyl: CC#CC(N)C(=O)NCCC(C)=O; CC#C[CH]N + CC(=O)CCN[C]=O; 3.051
4-fluorophenyl: CC(=O)CCNC(=O)C(N)c1ccc(F)cc1; CC(=O)CCN[C]=O + N[CH]c1ccc(F)cc1; 3.074
methyl: CC(=O)CCNC(=O)C(C)N; CC(=O)CCN[C]=O + C[CH]N; 3.524
H: CC(=O)CCNC(=O)CN; CC(=O)CCN[C]=O + [CH2]N; 3.563
fluoro: CC(=O)CCNC(=O)C(N)F; CC(=O)CCN[C]=O + N[CH]F; 3.731

## Deprotonation enthalpy

substituent: molecule; product; deprotonation enthalpy (eV)
nitro: NC(C=O)C(=O)NC[N+](=O)[O-]; NC(C=O)C(=O)N[CH-][N+](=O)[O-]; 14.891
formyl: NC(C=O)C(=O)NCC=O; NC(C=O)C(=O)N[CH-]C=O; 15.086
acetyl: CC(=O)CNC(=O)C(N)C=O; CC(=O)[CH-]NC(=O)C(N)C=O; 15.202
carboxy: NC(C=O)C(=O)NCC(=O)O; NC(C=O)C(=O)N[CH-]C(=O)O; 15.348
methoxycarbonyl: COC(=O)CNC(=O)C(N)C=O; COC(=O)[CH-]NC(=O)C(N)C=O; 15.474
methylsulfonyl: CS(=O)(=O)CNC(=O)C(N)C=O; CS(=O)(=O)[CH-]NC(=O)C(N)C=O; 15.533
cyano: N#CCNC(=O)C(N)C=O; N#C[CH-]NC(=O)C(N)C=O; 15.592
carbamoyl: NC(=O)CNC(=O)C(N)C=O; NC(=O)[CH-]NC(=O)C(N)C=O; 15.671